A distorted molecule: calculated forces (eV/Å, ±0.009) and positions (Å); atoms in the order of the SMILES, hydrogens last

CC(C)[C@H]1C=C[C@@H](OC(F)(F)F)C=C1:

Energy above the relaxed shape: 6.18 eV

Forces:
C1 4.26 -5.02 -5.23
C2 -0.68 -2.11 1.51
C3 -1.94 4.08 1.27
C4 -3.08 7.14 -2.57
C5 -7.81 -8.33 2.77
C6 8.37 0.33 -2.08
C7 -3.38 0.79 4.85
O8 2.25 -4.13 -2.20
C9 -2.66 0.19 0.21
F10 1.53 1.76 -0.24
F11 -1.20 1.01 1.33
F12 1.41 -0.42 0.83
C13 -6.04 0.68 -0.01
C14 17.08 -7.97 0.00
H15 -1.03 -0.65 -0.16
H16 -2.32 1.36 0.51
H17 -0.29 4.50 4.45
H18 1.09 -0.16 -0.90
H19 -0.37 -1.30 -1.58
H20 0.69 -0.70 0.76
H21 1.34 -1.11 -0.59
H22 -0.18 -0.16 0.51
H23 6.44 4.79 -0.40
H24 -1.58 0.88 -0.32
H25 0.86 -1.98 -2.43
H26 0.98 0.05 -0.55
H27 -13.75 6.48 0.27

Positions:
C1 -0.17 1.59 1.78
C2 -0.42 2.14 0.35
C3 0.60 3.19 0.05
C4 -0.34 0.92 -0.68
C5 1.00 0.50 -1.02
C6 1.02 -0.84 -0.86
C7 0.03 -1.81 -0.86
O8 0.10 -2.50 0.48
C9 0.41 -3.87 0.24
F10 -0.70 -4.60 -0.29
F11 1.45 -4.18 -0.59
F12 0.51 -4.40 1.41
C13 -1.24 -1.20 -0.59
C14 -1.57 0.09 -0.57
H15 -0.70 0.72 2.07
H16 0.96 1.13 1.74
H17 -0.26 2.26 2.46
H18 -1.47 2.54 0.44
H19 0.51 4.03 0.88
H20 0.37 3.74 -0.91
H21 1.61 3.00 0.25
H22 -0.57 1.54 -1.62
H23 1.75 1.05 -1.07
H24 2.07 -1.34 -0.84
H25 -0.22 -2.52 -1.55
H26 -2.11 -1.88 -0.39
H27 -2.34 0.47 -0.59